Electron affinities of radicals, calculated (isolated molecules, 298.15 K, ±2 kJ/mol)

{"radical": "CC(C)CN(C=O)C[O]", "anion": "CC(C)CN(C=O)C[O-]", "electron_affinity_kj_per_mol": 262.7}